# Calculated conformers (isolated molecules, atoms numbered as in the SMILES, hydrogens last, ±0.4 kJ/mol)

## C[S@](=O)[C@H](COC(F)(F)F)C(=O)O

conformer: shape | relative energy (kJ/mol)
- 1: C1-S2-C4-C5 178°; S2-C4-C5-O6 59°; C4-C5-O6-C7 98°; C5-O6-C7-F8 63°; S2-C4-C11-O12 -141°; hydrogen bond O13-H···O3 1.69 Å | 0.0
- 2: C1-S2-C4-C5 -88°; S2-C4-C5-O6 62°; C4-C5-O6-C7 174°; C5-O6-C7-F8 179°; S2-C4-C11-O12 142°; hydrogen bond O13-H···O3 1.65 Å | 2.7
- 3: C1-S2-C4-C5 -82°; S2-C4-C5-O6 62°; C4-C5-O6-C7 98°; C5-O6-C7-F8 -56°; S2-C4-C11-O12 140°; hydrogen bond O13-H···O3 1.67 Å | 4.6
- 4: C1-S2-C4-C5 55°; S2-C4-C5-O6 160°; C4-C5-O6-C7 179°; C5-O6-C7-F8 -60°; S2-C4-C11-O12 88° | 6.8
- 5: C1-S2-C4-C5 -164°; S2-C4-C5-O6 -66°; C4-C5-O6-C7 178°; C5-O6-C7-F8 -62°; S2-C4-C11-O12 -156°; hydrogen bond O13-H···O3 1.67 Å | 7.3

## C[S@](=O)[C@@H](COC(F)(F)F)C(=O)O

- 1: C1-S2-C4-C5 -66°; S2-C4-C5-O6 -49°; C4-C5-O6-C7 174°; C5-O6-C7-F8 178°; S2-C4-C11-O12 -137°; hydrogen bond O13-H···O3 1.68 Å | 0.0
- 2: C1-S2-C4-C5 -64°; S2-C4-C5-O6 -35°; C4-C5-O6-C7 -89°; C5-O6-C7-F8 178°; S2-C4-C11-O12 -139°; hydrogen bond O13-H···O3 1.67 Å | 2.2
- 3: C1-S2-C4-C5 162°; S2-C4-C5-O6 -176°; C4-C5-O6-C7 -176°; C5-O6-C7-F8 61°; S2-C4-C11-O12 92° | 11.9
- 4: C1-S2-C4-C5 -72°; S2-C4-C5-O6 -123°; C4-C5-O6-C7 -82°; C5-O6-C7-F8 65°; S2-C4-C11-O12 -131°; hydrogen bond O13-H···O3 1.75 Å | 12.3

## O=C(O)C1=CCC[C@H]1Oc1ccccc1

- 1: O1-C2-O3-H16 0°; O1-C2-C4-C5 175°; C7-C8-O9-C10 -81°; C8-O9-C10-C11 -176° | 0.0
- 2: O1-C2-O3-H16 -1°; O1-C2-C4-C5 -3°; C7-C8-O9-C10 -81°; C8-O9-C10-C11 -176° | 1.1
- 3: O1-C2-O3-H16 0°; O1-C2-C4-C5 176°; C7-C8-O9-C10 -111°; C8-O9-C10-C11 130° | 4.1

## CCO[C@H](CCN1CNCC[C@@H]1C(=O)OC)c1cccnc1

- 1: C1-C2-O3-C4 178°; C2-O3-C4-C5 -167°; O3-C4-C5-C6 -176°; C4-C5-C6-N7 -51°; C5-C6-N7-C8 159° | 0.0
- 2: C1-C2-O3-C4 -180°; C2-O3-C4-C5 -155°; O3-C4-C5-C6 91°; C4-C5-C6-N7 -44°; C5-C6-N7-C8 -77°; C6 on N7 axial; C13 on C12 equatorial | 1.8
- 3: C1-C2-O3-C4 180°; C2-O3-C4-C5 -167°; O3-C4-C5-C6 61°; C4-C5-C6-N7 177°; C5-C6-N7-C8 -76°; hydrogen bond N9-H···O14 2.20 Å | 11.5
- 4: C1-C2-O3-C4 84°; C2-O3-C4-C5 -161°; O3-C4-C5-C6 66°; C4-C5-C6-N7 -174°; C5-C6-N7-C8 -66°; C6 on N7 equatorial; C13 on C12 equatorial | 11.7
- 5: C1-C2-O3-C4 -71°; C2-O3-C4-C5 -147°; O3-C4-C5-C6 62°; C4-C5-C6-N7 176°; C5-C6-N7-C8 -83°; C6 on N7 equatorial; C13 on C12 axial | 15.1

## O=[N+]([O-])Nc1ccc(CO)cc1

- 1: O1-N2-N4-C5 154°; N2-N4-C5-C6 -120°; C7-C8-C9-O10 41°; C8-C9-O10-H18 59° | 0.0
- 2: O1-N2-N4-C5 -155°; N2-N4-C5-C6 -65°; C7-C8-C9-O10 -172°; C8-C9-O10-H18 -177° | 2.1
- 3: O1-N2-N4-C5 29°; N2-N4-C5-C6 116°; C7-C8-C9-O10 161°; C8-C9-O10-H18 174° | 3.3
- 4: O1-N2-N4-C5 -25°; N2-N4-C5-C6 -34°; C7-C8-C9-O10 -142°; C8-C9-O10-H18 61° | 5.8

## O=CCC(=O)/C=C/CBr

- 1: O1-C2-C3-C4 -110°; C2-C3-C4-O5 -97°; C3-C4-C6-C7 -5°; C6-C7-C8-Br9 -115° | 0.0
- 2: O1-C2-C3-C4 115°; C2-C3-C4-O5 98°; C3-C4-C6-C7 6°; C6-C7-C8-Br9 -113° | 1.9
- 3: O1-C2-C3-C4 -127°; C2-C3-C4-O5 0°; C3-C4-C6-C7 -3°; C6-C7-C8-Br9 -118° | 3.4
- 4: O1-C2-C3-C4 -8°; C2-C3-C4-O5 -103°; C3-C4-C6-C7 -5°; C6-C7-C8-Br9 -118° | 4.5
- 5: O1-C2-C3-C4 137°; C2-C3-C4-O5 18°; C3-C4-C6-C7 -175°; C6-C7-C8-Br9 -113° | 5.9